# Vibrations (computed, isolated molecules, harmonic)

## SCSSCBr, C2H5BrS3

Harmonic vibrations (cm^-1): 45, 62, 84, 138, 218, 227, 268, 299, 526, 589, 705, 728, 754, 792, 824, 984, 1135, 1151, 1210, 1229, 1426, 1459, 2702, 3090, 3099, 3162, 3184
Zero-point energy: 180.0 kJ/mol
Entropy at 298.15 K (vibrations below 60 cm^-1 counted as 60): 408.6 J/(mol K)
Rotational constants (GHz): 1.819, 0.607, 0.476

## O=Cc1nncs1, C3H2N2OS

Harmonic vibrations (cm^-1): 122, 173, 266, 468, 510, 632, 660, 678, 802, 844, 922, 1003, 1054, 1248, 1275, 1369, 1421, 1479, 1754, 3012, 3246
Zero-point energy: 137.2 kJ/mol
Entropy at 298.15 K (vibrations below 60 cm^-1 counted as 60): 326.2 J/(mol K)
Rotational constants (GHz): 5.269, 1.970, 1.434

## N#CCCN, C3H6N2

Harmonic vibrations (cm^-1): 114, 188, 312, 370, 381, 571, 803, 858, 864, 968, 1026, 1129, 1179, 1258, 1350, 1395, 1402, 1476, 1502, 1670, 2296, 3059, 3064, 3105, 3118, 3504, 3592
Zero-point energy: 242.6 kJ/mol
Entropy at 298.15 K (vibrations below 60 cm^-1 counted as 60): 312.3 J/(mol K)
Rotational constants (GHz): 10.335, 3.396, 2.787

## CCOCc1coc([C@@H](CC(C)=O)c2nncc3ncsc23)n1, C15H16N4O3S

Harmonic vibrations (cm^-1): 10, 21, 29, 48, 52, 61, 66, 73, 102, 126, 151, 156, 171, 192, 201, 215, 253, 259, 287, 302, 317, 345, 389, 421, 453, 491, 497, 514, 521, 546, 573, 605, 625, 647, 681, 696, 732, 769, 776, 794, 806, 818, 824, 854, 864, 865, 878, 905, 940, 956, 973, 990, 1018, 1019, 1041, 1043, 1073, 1116, 1134, 1141, 1148, 1150, 1191, 1192, 1213, 1235, 1251, 1264, 1267, 1280, 1310, 1327, 1331, 1354, 1378, 1379, 1394, 1400, 1402, 1406, 1429, 1443, 1462, 1475, 1485, 1486, 1491, 1493, 1509, 1538, 1565, 1593, 1616, 1638, 1776, 2996, 3021, 3041, 3044, 3044, 3064, 3076, 3106, 3115, 3122, 3124, 3131, 3164, 3203, 3220, 3295
Zero-point energy: 789.9 kJ/mol
Entropy at 298.15 K (vibrations below 60 cm^-1 counted as 60): 647.2 J/(mol K)
Rotational constants (GHz): 0.341, 0.188, 0.141

## Cc1oc(CCO)c(S)c1N(C)C, C9H15NO2S

Harmonic vibrations (cm^-1): 31, 56, 69, 80, 104, 128, 156, 186, 202, 216, 244, 251, 269, 303, 324, 347, 365, 405, 438, 458, 485, 549, 583, 651, 676, 724, 800, 869, 934, 947, 974, 992, 1056, 1062, 1078, 1094, 1108, 1122, 1144, 1184, 1210, 1224, 1241, 1266, 1271, 1328, 1377, 1386, 1405, 1440, 1442, 1446, 1468, 1474, 1482, 1492, 1499, 1504, 1513, 1520, 1534, 1646, 1681, 2678, 2971, 2975, 3011, 3043, 3044, 3073, 3080, 3099, 3102, 3103, 3132, 3136, 3173, 3814
Zero-point energy: 609.8 kJ/mol
Entropy at 298.15 K (vibrations below 60 cm^-1 counted as 60): 514.7 J/(mol K)
Rotational constants (GHz): 0.982, 0.508, 0.368

## CC(=O)Nc1csc(Cl)n1, C5H5ClN2OS

Harmonic vibrations (cm^-1): 27, 61, 88, 136, 218, 233, 294, 333, 360, 479, 513, 530, 554, 628, 686, 693, 738, 761, 882, 964, 1001, 1034, 1059, 1086, 1174, 1250, 1338, 1409, 1467, 1480, 1497, 1564, 1595, 1757, 3059, 3139, 3160, 3298, 3648
Zero-point energy: 264.3 kJ/mol
Entropy at 298.15 K (vibrations below 60 cm^-1 counted as 60): 418.6 J/(mol K)
Rotational constants (GHz): 2.742, 0.484, 0.412